Bond lengths and angles (calculated, gas phase, atoms numbered as in the SMILES, hydrogens last)

CC(=O)OC[C@@H](O)CC1CC1

bond: length (Å)
- C1-C2: 1.499
- C2=O3: 1.202
- C2-O4: 1.349
- O4-C5: 1.438
- C5-C6: 1.510
- C6-O7: 1.419
- C6-C8: 1.516
- C8-C9: 1.504
- C9-C10: 1.499
- C10-C11: 1.507
- C11-C9: 1.502

angle: value (degrees)
- C1-C2-O3: 125.8
- C1-C2-O4: 111.1
- O3-C2-O4: 123.1
- C2-O4-C5: 115.2
- O4-C5-C6: 106.5
- C5-C6-O7: 110.6
- C5-C6-C8: 111.2
- O7-C6-C8: 107.4
- C6-C8-C9: 112.3
- C8-C9-C10: 119.4
- C8-C9-C11: 118.8
- C10-C9-C11: 60.3
- C9-C10-C11: 59.9
- C10-C11-C9: 59.8

CC(=O)OC[C@@H](O)CC=O

bond: length (Å)
- C1-C2: 1.498
- C2=O3: 1.206
- C2-O4: 1.343
- O4-C5: 1.439
- C5-C6: 1.524
- C6-O7: 1.413
- C6-C8: 1.525
- C8-C9: 1.505
- C9=O10: 1.212

angle: value (degrees)
- C1-C2-O3: 125.2
- C1-C2-O4: 111.0
- O3-C2-O4: 123.8
- C2-O4-C5: 116.8
- O4-C5-C6: 111.6
- C5-C6-O7: 108.7
- C5-C6-C8: 113.5
- O7-C6-C8: 111.6
- C6-C8-C9: 113.5
- C8-C9-O10: 123.3

CC(=O)OC[C@@H](O)CCN

bond: length (Å)
- C1-C2: 1.500
- C2=O3: 1.203
- C2-O4: 1.346
- O4-C5: 1.437
- C5-C6: 1.518
- C6-O7: 1.415
- C6-C8: 1.527
- C8-C9: 1.521
- C9-N10: 1.471

angle: value (degrees)
- C1-C2-O3: 125.6
- C1-C2-O4: 111.0
- O3-C2-O4: 123.4
- C2-O4-C5: 115.1
- O4-C5-C6: 107.9
- C5-C6-O7: 108.0
- C5-C6-C8: 113.4
- O7-C6-C8: 112.5
- C6-C8-C9: 114.7
- C8-C9-N10: 110.7

CC(=O)OC[C@@H](O)CN

bond: length (Å)
- C1-C2: 1.500
- C2=O3: 1.203
- C2-O4: 1.347
- O4-C5: 1.436
- C5-C6: 1.518
- C6-O7: 1.411
- C6-C8: 1.523
- C8-N9: 1.466

angle: value (degrees)
- C1-C2-O3: 125.7
- C1-C2-O4: 111.0
- O3-C2-O4: 123.3
- C2-O4-C5: 115.1
- O4-C5-C6: 107.6
- C5-C6-O7: 108.4
- C5-C6-C8: 112.7
- O7-C6-C8: 109.9
- C6-C8-N9: 108.8

CC(C)(C)CC(O)CC(C)(C)C

bond: length (Å)
- C1-C2: 1.527
- C2-C3: 1.529
- C2-C4: 1.529
- C2-C5: 1.539
- C5-C6: 1.525
- C6-O7: 1.426
- C6-C8: 1.526
- C8-C9: 1.539
- C9-C10: 1.529
- C9-C11: 1.527
- C9-C12: 1.529

angle: value (degrees)
- C1-C2-C3: 109.0
- C1-C2-C4: 109.4
- C1-C2-C5: 110.8
- C3-C2-C4: 108.3
- C3-C2-C5: 107.1
- C4-C2-C5: 112.1
- C2-C5-C6: 118.5
- C5-C6-O7: 112.2
- C5-C6-C8: 109.9
- O7-C6-C8: 112.5
- C6-C8-C9: 118.2
- C8-C9-C10: 107.3
- C8-C9-C11: 110.9
- C8-C9-C12: 111.9